Calculated bond strengths (isolated molecules, 298.15 K, some bonds left out, ±0.6 kcal/mol)

CC(=O)OCC(=O)c1cccc(CN)c1

| bond | radicals formed | bond dissociation enthalpy (kcal/mol) |
| --- | --- | --- |
| C-H | CC(=O)OCC(=O)c1c[c]cc(CN)c1 + [H] (hydrogen atom) | 112.7 |
| C-H | CC(=O)OCC(=O)c1cc[c]c(CN)c1 + [H] (hydrogen atom) | 112.7 |
| C-H | CC(=O)OCC(=O)c1[c]ccc(CN)c1 + [H] (hydrogen atom) | 111.9 |
| C-H | CC(=O)OCC(=O)c1[c]c(CN)ccc1 + [H] (hydrogen atom) | 111.8 |
| C-O | C[C]=O (acetyl radical) + NCc1cccc(C(=O)C[O])c1 | 100.5 |
| N-H | CC(=O)OCC(=O)c1cccc(C[NH])c1 + [H] (hydrogen atom) | 100.0 |
| C-C | CC(=O)OC[C]=O + NCc1c[c]ccc1 | 99.0 |
| C-H | [CH2]C(=O)OCC(=O)c1cccc(CN)c1 + [H] (hydrogen atom) | 98.9 |
| C-C | CC(=O)OCC(=O)c1c[c]ccc1 + [CH2]N | 96.0 |
| C-C | [CH3] (methyl radical) + NCc1cccc(C(=O)CO[C]=O)c1 | 95.9 |
| C-H | CC(=O)O[CH]C(=O)c1cccc(CN)c1 + [H] (hydrogen atom) | 90.7 |
| C-C | [CH2]OC(C)=O + NCc1cccc([C]=O)c1 | 82.0 |
| C-O | CC([O])=O + [CH2]C(=O)c1cccc(CN)c1 | 81.7 |
| C-H | CC(=O)OCC(=O)c1cccc([CH]N)c1 + [H] (hydrogen atom) | 80.4 |
| C-N | [CH2]c1cccc(C(=O)COC(C)=O)c1 + [NH2] (amino radical) | 73.9 |

O=C(O)C1CCCCN1

| bond | radicals formed | bond dissociation enthalpy (kcal/mol) |
| --- | --- | --- |
| C-O | O=[C]C1CCCCN1 + [OH] (hydroxyl radical) | 108.1 |
| C-H | O=C(O)C1[CH]CCCN1 + [H] (hydrogen atom) | 100.2 |
| C-H | O=C(O)C1CC[CH]CN1 + [H] (hydrogen atom) | 100.0 |
| C-H | O=C(O)C1C[CH]CCN1 + [H] (hydrogen atom) | 99.6 |
| N-H | O=C(O)C1CCCC[N]1 + [H] (hydrogen atom) | 94.0 |
| C-H | O=C(O)C1CCC[CH]N1 + [H] (hydrogen atom) | 92.3 |
| C-C | O=[C]O + [CH]1CCCCN1 | 85.1 |

C=Cc1cccc(C(C)=O)n1

| bond | radicals formed | bond dissociation enthalpy (kcal/mol) |
| --- | --- | --- |
| C-H | C=Cc1cc[c]c(C(C)=O)n1 + [H] (hydrogen atom) | 115.4 |
| C-H | C=Cc1[c]ccc(C(C)=O)n1 + [H] (hydrogen atom) | 113.1 |
| C-C | [CH]=C (vinyl radical) + CC(=O)c1ccc[c]n1 | 112.9 |
| C-H | C=Cc1c[c]cc(C(C)=O)n1 + [H] (hydrogen atom) | 112.1 |
| C-H | [CH]=Cc1cccc(C(C)=O)n1 + [H] (hydrogen atom) | 111.4 |
| C-H | C=[C]c1cccc(C(C)=O)n1 + [H] (hydrogen atom) | 106.3 |
| C-H | [CH2]C(=O)c1cccc(C=C)n1 + [H] (hydrogen atom) | 95.7 |
| C-C | C=Cc1ccc[c]n1 + C[C]=O (acetyl radical) | 93.5 |
| C-C | C=Cc1cccc([C]=O)n1 + [CH3] (methyl radical) | 88.5 |

O=C(NC1CCCCC1)c1ccccc1

| bond | radicals formed | bond dissociation enthalpy (kcal/mol) |
| --- | --- | --- |
| C-H | O=C(NC1CCCCC1)c1cc[c]cc1 + [H] (hydrogen atom) | 112.8 |
| C-H | O=C(NC1CCCCC1)c1c[c]ccc1 + [H] (hydrogen atom) | 112.7 |
| C-H | O=C(NC1CCCCC1)c1[c]cccc1 + [H] (hydrogen atom) | 110.6 |
| N-H | O=C([N]C1CCCCC1)c1ccccc1 + [H] (hydrogen atom) | 105.8 |
| C-C | O=[C]NC1CCCCC1 + [c]1ccccc1 (phenyl radical) | 100.9 |
| C-H | O=C(NC1[CH]CCCC1)c1ccccc1 + [H] (hydrogen atom) | 99.5 |
| C-H | O=C(NC1CC[CH]CC1)c1ccccc1 + [H] (hydrogen atom) | 99.3 |
| C-H | O=C(NC1C[CH]CCC1)c1ccccc1 + [H] (hydrogen atom) | 98.9 |
| C-N | O=[C]c1ccccc1 + [NH]C1CCCCC1 | 97.0 |
| C-N | [NH]C(=O)c1ccccc1 + [CH]1CCCCC1 | 95.7 |
| C-H | O=C(N[C]1CCCCC1)c1ccccc1 + [H] (hydrogen atom) | 94.7 |

CC(=O)NC1CCC(C(F)(F)F)CC1

| bond | radicals formed | bond dissociation enthalpy (kcal/mol) |
| --- | --- | --- |
| C-F | CC(=O)NC1CCC([C](F)F)CC1 + [F] (fluorine atom) | 127.8 |
| N-H | CC(=O)[N]C1CCC(C(F)(F)F)CC1 + [H] (hydrogen atom) | 107.3 |
| C-C | CC(=O)NC1CC[CH]CC1 + F[C](F)F | 100.8 |
| C-H | CC(=O)NC1CC[C](C(F)(F)F)CC1 + [H] (hydrogen atom) | 99.7 |
| C-H | CC(=O)NC1C[CH]C(C(F)(F)F)CC1 + [H] (hydrogen atom) | 99.7 |
| C-H | CC(=O)NC1[CH]CC(C(F)(F)F)CC1 + [H] (hydrogen atom) | 99.7 |
| C-H | [CH2]C(=O)NC1CCC(C(F)(F)F)CC1 + [H] (hydrogen atom) | 98.5 |
| C-N | C[C]=O (acetyl radical) + [NH]C1CCC(C(F)(F)F)CC1 | 96.8 |
| C-N | CC([NH])=O + FC(F)(F)C1CC[CH]CC1 | 96.4 |
| C-H | CC(=O)N[C]1CCC(C(F)(F)F)CC1 + [H] (hydrogen atom) | 95.3 |
| C-C | [CH3] (methyl radical) + O=[C]NC1CCC(C(F)(F)F)CC1 | 88.4 |

CC(C)c1cc2cccc(C(F)(F)F)c2[nH]1

| bond | radicals formed | bond dissociation enthalpy (kcal/mol) |
| --- | --- | --- |
| C-H | CC(C)c1[c]c2cccc(C(F)(F)F)c2[nH]1 + [H] (hydrogen atom) | 119.9 |
| C-F | CC(C)c1cc2cccc([C](F)F)c2[nH]1 + [F] (fluorine atom) | 119.4 |
| C-H | CC(C)c1cc2cc[c]c(C(F)(F)F)c2[nH]1 + [H] (hydrogen atom) | 114.4 |
| C-H | CC(C)c1cc2c[c]cc(C(F)(F)F)c2[nH]1 + [H] (hydrogen atom) | 113.6 |
| C-H | CC(C)c1cc2[c]ccc(C(F)(F)F)c2[nH]1 + [H] (hydrogen atom) | 113.2 |
| C-C | CC(C)c1cc2ccc[c]c2[nH]1 + F[C](F)F | 113.0 |
| C-C | C[CH]C (isopropyl radical) + FC(F)(F)c1cccc2c[c][nH]c12 | 109.8 |
| C-H | [CH2]C(C)c1cc2cccc(C(F)(F)F)c2[nH]1 + [H] (hydrogen atom) | 102.4 |
| N-H | CC(C)C1=Cc2cccc(C(F)(F)F)c2[N]1 + [H] (hydrogen atom) | 95.3 |
| C-H | C[C](C)c1cc2cccc(C(F)(F)F)c2[nH]1 + [H] (hydrogen atom) | 83.6 |
| C-C | [CH3] (methyl radical) + C[CH]c1cc2cccc(C(F)(F)F)c2[nH]1 | 74.4 |

O=CCC(O)Cc1ccccc1

| bond | radicals formed | bond dissociation enthalpy (kcal/mol) |
| --- | --- | --- |
| C-H | O=CCC(O)Cc1cc[c]cc1 + [H] (hydrogen atom) | 113.0 |
| C-H | O=CCC(O)Cc1c[c]ccc1 + [H] (hydrogen atom) | 112.6 |
| C-H | O=CCC(O)Cc1[c]cccc1 + [H] (hydrogen atom) | 112.5 |
| O-H | [O]C(CC=O)Cc1ccccc1 + [H] (hydrogen atom) | 108.0 |
| C-C | [CH2]C(O)CC=O + [c]1ccccc1 (phenyl radical) | 104.5 |
| C-O | O=CC[CH]Cc1ccccc1 + [OH] (hydroxyl radical) | 97.5 |
| C-H | O=CC[C](O)Cc1ccccc1 + [H] (hydrogen atom) | 94.0 |
| C-H | O=C[CH]C(O)Cc1ccccc1 + [H] (hydrogen atom) | 93.2 |
| C-H | O=[C]CC(O)Cc1ccccc1 + [H] (hydrogen atom) | 90.1 |
| C-H | O=CCC(O)[CH]c1ccccc1 + [H] (hydrogen atom) | 90.0 |
| C-C | [CH]=O (formyl radical) + [CH2]C(O)Cc1ccccc1 | 85.8 |
| C-C | [CH2]C=O + O[CH]Cc1ccccc1 | 81.8 |
| C-C | O=CC[CH]O + [CH2]c1ccccc1 (benzyl radical) | 75.4 |